# Reaction enthalpies from bond strengths (computed, isolated molecules, 298.15 K, bond dissociation enthalpies in kcal/mol, ±0.5 kcal/mol)

ON=Cc1nncs1 + ClCl (chlorine) -> ON=Cc1nnc(Cl)s1 + Cl (hydrogen chloride): ΔH -25.5 kcal/mol
  broken: C-H in ON=Cc1nncs1 114.0, Cl-Cl in ClCl (chlorine) 57.8
  formed: C-Cl in ON=Cc1nnc(Cl)s1 94.3, H-Cl in Cl (hydrogen chloride) 103.0

ON=Cc1nnsc1O + S (hydrogen sulfide) -> ON=CS + Oc1cnns1: ΔH 12.9 kcal/mol
  broken: C-C in ON=Cc1nnsc1O 122.9, S-H in S (hydrogen sulfide) 90.9
  formed: C-S in ON=CS 84.3, C-H in Oc1cnns1 116.6